**Calculated conformers (isolated molecules, atoms numbered as in the SMILES, hydrogens last, machine-learned potential, ±0.1 kcal/mol)**

**CC(C)(C)[C@@]12OCC[C@@H]1OC[C@H]2S(C)(=O)=O**

conformer: shape | relative energy (kcal/mol)
1: C1-C2-C5-O6 63°; C11-C12-S13-C14 59° | 0.00
2: C1-C2-C5-O6 -55°; C11-C12-S13-C14 -54° | 1.44
3: C1-C2-C5-O6 -61°; C11-C12-S13-C14 -172° | 2.62
4: C1-C2-C5-O6 61°; C11-C12-S13-C14 -160° | 3.91
5: C1-C2-C5-O6 60°; C11-C12-S13-C14 -65° | 4.02

**CC(C)(C)[C@@]12OCC[C@H]1OC[C@@H]2S(C)(=O)=O**

1: C1-C2-C5-O6 60°; C11-C12-S13-C14 180° | 0.00
2: C1-C2-C5-O6 61°; C11-C12-S13-C14 -75° | 4.11
3: C1-C2-C5-O6 59°; C11-C12-S13-C14 61° | 4.12

**CC(C)(C)[C@@]12OCC[C@H]1OC[C@H]2S(C)(=O)=O**

1: C1-C2-C5-O6 177°; C11-C12-S13-C14 -169° | 0.00
2: C1-C2-C5-O6 -179°; C11-C12-S13-C14 -63° | 1.50

**CC(C)(C)[C@@]12SC[C@H](S(C)(=O)=O)[C@H]1[C@@H](F)[C@H]2C=O**

1: C1-C2-C5-S6 -50°; C7-C8-S9-C10 176°; C14-C16-C17-O18 -173° | 0.00
2: C1-C2-C5-S6 -173°; C7-C8-S9-C10 64°; C14-C16-C17-O18 -173° | 0.93
3: C1-C2-C5-S6 -169°; C7-C8-S9-C10 65°; C14-C16-C17-O18 -7° | 1.73
4: C1-C2-C5-S6 -172°; C7-C8-S9-C10 -66°; C14-C16-C17-O18 -171° | 2.90
5: C1-C2-C5-S6 70°; C7-C8-S9-C10 -66°; C14-C16-C17-O18 -12° | 3.55

**CC(C)(C)[C@@H]1[C@H](C(F)(F)F)CNC[C@@H]1C(N)(F)F**

1: C1-C2-C5-C6 -83°; C5-C6-C7-F8 163°; C13-C14-C15-N16 -171°; C14-C15-N16-H36 -171°; C2 on C5 axial; C7 on C6 equatorial; C15 on C14 equatorial | 0.00
2: C1-C2-C5-C6 39°; C5-C6-C7-F8 163°; C13-C14-C15-N16 74°; C14-C15-N16-H36 63°; C2 on C5 axial; C7 on C6 equatorial; C15 on C14 equatorial | 0.02
3: C1-C2-C5-C6 84°; C5-C6-C7-F8 149°; C13-C14-C15-N16 -52°; C14-C15-N16-H36 57°; C2 on C5 axial; C7 on C6 equatorial; C15 on C14 equatorial | 0.95
4: C1-C2-C5-C6 169°; C5-C6-C7-F8 -80°; C13-C14-C15-N16 -41°; C14-C15-N16-H36 177°; C2 on C5 axial; C7 on C6 equatorial; C15 on C14 equatorial | 2.12
5: C1-C2-C5-C6 -156°; C5-C6-C7-F8 31°; C13-C14-C15-N16 178°; C14-C15-N16-H36 -90°; C2 on C5 axial; C7 on C6 equatorial; C15 on C14 equatorial | 2.61

**CC(C)(C)[C@@H]1[C@H](CCc2cnsn2)N[C@]2(C(=O)c3ncsn3)C[C@H]12**

1: C1-C2-C5-C6 -54°; C5-C6-C7-C8 -177°; C6-C7-C8-C9 83°; C7-C8-C9-C10 -140°; N14-C15-C16-O17 152° | 0.00
2: C1-C2-C5-C6 -172°; C5-C6-C7-C8 178°; C6-C7-C8-C9 180°; C7-C8-C9-C10 -143°; N14-C15-C16-O17 6° | 0.79
3: C1-C2-C5-C6 -172°; C5-C6-C7-C8 178°; C6-C7-C8-C9 179°; C7-C8-C9-C10 -101°; N14-C15-C16-O17 7° | 0.96
4: C1-C2-C5-C6 70°; C5-C6-C7-C8 175°; C6-C7-C8-C9 -68°; C7-C8-C9-C10 -83°; N14-C15-C16-O17 7° | 1.18
5: C1-C2-C5-C6 56°; C5-C6-C7-C8 -178°; C6-C7-C8-C9 -55°; C7-C8-C9-C10 118°; N14-C15-C16-O17 172° | 2.60